# Bond strengths of c1cnc2c(n1)CCC2 (calculated, gas phase, 298.15 K, ±0.02 eV)

bond: radicals formed | bond dissociation enthalpy (eV)
C-H: [c]1cnc2c(n1)CCC2 + hydrogen atom, [H] | 4.685
C-H: [CH]1CCc2nccnc21 + hydrogen atom, [H] | 3.764
C-H: [CH]1Cc2nccnc2C1 + hydrogen atom, [H] | 4.211